Calculated conformers of O=C(O)[C@@H]1C=C[C@H](c2ccncc2)C=C1 (gas phase, atoms numbered as in the SMILES, hydrogens last, ±0.4 kJ/mol)

conformer	shape	ΔE (kJ/mol)
1	O1-C2-O3-H16 2°; O1-C2-C4-C5 23°; C6-C7-C8-C9 -54°	0.0
2	O1-C2-O3-H16 -1°; O1-C2-C4-C5 -144°; C6-C7-C8-C9 -57°	3.4
3	O1-C2-O3-H16 177°; O1-C2-C4-C5 -149°; C6-C7-C8-C9 -85°	13.9